Enthalpies of isomers, calculated (gas phase, 298.15 K, machine-learned potential, ±0.3 kcal/mol):

**C12H18N4OS**

isomer: ΔH relative to the lowest isomer listed (kcal/mol)
c1ncc(CO[C@@H]2CCS[C@@H]3CCNC[C@H]23)nn1: 0.0
c1ncc(CO[C@@H]2CCS[C@H]3CCNC[C@H]32)nn1: 0.2
c1ncc(CO[C@@H]2CCS[C@@H]3CCNC[C@@H]23)nn1: 2.9
c1ncc(CO[C@@H]2CCS[C@H]3CCNC[C@@H]32)nn1: 4.2

**C6H7ClN2**

CCc1ccnc(Cl)n1: 0.0
NCc1cccnc1Cl: 3.9
NCc1ncccc1Cl: 4.5